Deprotonation enthalpies (calculated, gas phase, 298.15 K, machine-learned potential, ±0.02 eV)

**O=C(O)C1CC(c2ccccc2)CO1**

| ion formed | atom | deprotonation enthalpy (eV) |
| --- | --- | --- |
| O=C([O-])C1CC(c2ccccc2)CO1 | O | 14.731 |
| O=C(O)[C-]1CC(c2ccccc2)CO1 | C | 15.991 |

**CS(=O)(=O)c1cnc(C2CC2)cn1**

| ion formed | atom | deprotonation enthalpy (eV) |
| --- | --- | --- |
| [CH2-]S(=O)(=O)c1cnc(C2CC2)cn1 | C | 15.613 |

**NCNC(=O)OCCO**

| ion formed | atom | deprotonation enthalpy (eV) |
| --- | --- | --- |
| NC[N-]C(=O)OCCO | N | 15.232 |
| NCNC(=O)OCC[O-] | O | 16.156 |
| [NH-]CNC(=O)OCCO | N | 16.332 |